## Computed conformers (gas phase, atoms numbered as in the SMILES, hydrogens last, machine-learned potential, ±0.004 eV)

### C(=N/c1ccccn1)/[C@H]1CCC[C@@H]2CCC[C@H]21

| conformer | shape | ΔE (eV) |
| --- | --- | --- |
| 1 | C1-N2-C3-C4 -121°; N2-C1-C9-C10 120°; C1 on C9 axial; C14 on C13 equatorial; C16 on C17 equatorial | 0.000 |
| 2 | C1-N2-C3-C4 -113°; N2-C1-C9-C10 -18°; C1 on C9 axial; C14 on C13 equatorial; C16 on C17 equatorial | 0.200 |
| 3 | C1-N2-C3-C4 -123°; N2-C1-C9-C10 121° | 0.202 |

### C(=N/c1ccccn1)/[C@H]1CCC[C@@H]2CCC[C@@H]21

| conformer | shape | ΔE (eV) |
| --- | --- | --- |
| 1 | C1-N2-C3-C4 -125°; N2-C1-C9-C10 134°; C1 on C9 axial; C14 on C13 equatorial; C16 on C17 axial | 0.000 |
| 2 | C1-N2-C3-C4 128°; N2-C1-C9-C10 173°; C1 on C9 axial; C14 on C13 equatorial; C16 on C17 axial | 0.020 |
| 3 | C1-N2-C3-C4 124°; N2-C1-C9-C10 111° | 0.033 |
| 4 | C1-N2-C3-C4 121°; N2-C1-C9-C10 116° | 0.047 |
| 5 | C1-N2-C3-C4 -116°; N2-C1-C9-C10 112° | 0.066 |

### C(=N\c1ccccn1)/[C@H]1CCC[C@H]2CCC[C@H]21

| conformer | shape | ΔE (eV) |
| --- | --- | --- |
| 1 | C1-N2-C3-C4 -151°; N2-C1-C9-C10 -5°; C1 on C9 equatorial; C14 on C13 equatorial; C16 on C17 axial | 0.000 |
| 2 | C1-N2-C3-C4 176°; N2-C1-C9-C10 -4°; C1 on C9 equatorial; C14 on C13 equatorial; C16 on C17 axial | 0.017 |
| 3 | C1-N2-C3-C4 -159°; N2-C1-C9-C10 118°; C1 on C9 equatorial; C14 on C13 equatorial; C16 on C17 axial | 0.028 |
| 4 | C1-N2-C3-C4 -151°; N2-C1-C9-C10 -139°; C1 on C9 equatorial; C14 on C13 equatorial; C16 on C17 axial | 0.039 |
| 5 | C1-N2-C3-C4 -152°; N2-C1-C9-C10 57°; C1 on C9 equatorial; C14 on C13 equatorial; C16 on C17 axial | 0.088 |

### C(=N/c1cccnc1)/c1ccncc1

| conformer | shape | ΔE (eV) |
| --- | --- | --- |
| 1 | C1-N2-C3-C4 -123°; N2-C1-C9-C10 -150° | 0.000 |
| 2 | C1-N2-C3-C4 -63°; N2-C1-C9-C10 -35° | 0.008 |

### C(=N\c1cccnc1)/c1ncncc1/N=N/[C@H]1CCN1

| conformer | shape | ΔE (eV) |
| --- | --- | --- |
| 1 | C1-N2-C3-C4 -141°; N2-C1-C9-N10 -156°; C13-C14-N15-N16 47°; N15-N16-C17-C18 133° | 0.000 |
| 2 | C1-N2-C3-C4 139°; N2-C1-C9-N10 156°; C13-C14-N15-N16 -52°; N15-N16-C17-C18 112° | 0.004 |
| 3 | C1-N2-C3-C4 -37°; N2-C1-C9-N10 159°; C13-C14-N15-N16 -53°; N15-N16-C17-C18 115° | 0.006 |
| 4 | C1-N2-C3-C4 38°; N2-C1-C9-N10 -158°; C13-C14-N15-N16 48°; N15-N16-C17-C18 132° | 0.009 |
| 5 | C1-N2-C3-C4 -38°; N2-C1-C9-N10 158°; C13-C14-N15-N16 -50°; N15-N16-C17-C18 110° | 0.043 |

### C(=N/c1cccnn1)/[C@]12CCCC[C@H]1CCC2

| conformer | shape | ΔE (eV) |
| --- | --- | --- |
| 1 | C1-N2-C3-C4 -122°; N2-C1-C9-C10 -91°; C1 on C9 equatorial; C17 on C9 axial; C15 on C14 equatorial | 0.000 |
| 2 | C1-N2-C3-C4 120°; N2-C1-C9-C10 -41°; C1 on C9 equatorial; C17 on C9 axial; C15 on C14 equatorial | 0.046 |
| 3 | C1-N2-C3-C4 -90°; N2-C1-C9-C10 93°; C1 on C9 equatorial; C17 on C9 axial; C15 on C14 equatorial | 0.084 |